**Bond strengths (computed, isolated molecules, 298.15 K, from a machine-learned potential, ±2 kJ/mol)**

COc1ccc(CO)[nH]1:

bond: radicals formed; bond dissociation enthalpy (kJ/mol)
C-O: [CH3] (methyl radical) + [O]c1ccc(CO)[nH]1; 195
N-H: COC1=CC=C(CO)[N]1 + [H] (hydrogen atom); 330
C-O: [CH2]c1ccc(OC)[nH]1 + [OH] (hydroxyl radical); 330
C-H: COc1ccc([CH]O)[nH]1 + [H] (hydrogen atom); 351
C-H: [CH2]Oc1ccc(CO)[nH]1 + [H] (hydrogen atom); 412
O-H: COc1ccc(C[O])[nH]1 + [H] (hydrogen atom); 443
C-O: C[O] (methoxy radical) + OCc1cc[c][nH]1; 449
C-C: COc1cc[c][nH]1 + [CH2]O; 455
C-H: COc1c[c]c(CO)[nH]1 + [H] (hydrogen atom); 498
C-H: COc1[c]cc(CO)[nH]1 + [H] (hydrogen atom); 503

C=CC(=O)OCCCO:

C-C: [CH2]COC(=O)C=C + [CH2]O; 380
C-C: [CH2]OC(=O)C=C + [CH2]CO; 387
C-O: C=CC([O])=O + [CH2]CCO; 391
C-H: C=CC(=O)OCC[CH]O + [H] (hydrogen atom); 405
C-O: [CH2]CCOC(=O)C=C + [OH] (hydroxyl radical); 408
C-H: C=CC(=O)OC[CH]CO + [H] (hydrogen atom); 419
C-H: C=CC(=O)O[CH]CCO + [H] (hydrogen atom); 423
C-O: C=C[C]=O + [O]CCCO; 428
C-C: [CH]=C (vinyl radical) + O=[C]OCCCO; 443
O-H: C=CC(=O)OCCC[O] + [H] (hydrogen atom); 451
C-H: C=[C]C(=O)OCCCO + [H] (hydrogen atom); 471
C-H: [CH]=CC(=O)OCCCO + [H] (hydrogen atom); 471

CN(C[N+](=O)[O-])C(=O)CS:

C-N: [CH2]N(C)C(=O)CS + O=[N+][O-]; 229
C-S: [CH2]C(=O)N(C)C[N+](=O)[O-] + [SH] (sulfanyl radical); 294
C-C: CN([C]=O)C[N+](=O)[O-] + [CH2]S; 336
C-H: CN(C[N+](=O)[O-])C(=O)[CH]S + [H] (hydrogen atom); 352
S-H: CN(C[N+](=O)[O-])C(=O)C[S] + [H] (hydrogen atom); 368
C-N: C[N]C(=O)CS + [CH2][N+](=O)[O-]; 381
C-N: [CH3] (methyl radical) + O=C(CS)[N]C[N+](=O)[O-]; 384
C-N: C[N]C[N+](=O)[O-] + O=[C]CS; 394
C-H: [CH2]N(C[N+](=O)[O-])C(=O)CS + [H] (hydrogen atom); 401
C-H: CN([CH][N+](=O)[O-])C(=O)CS + [H] (hydrogen atom); 411